Enthalpies of homolysis (computed, isolated molecules, 298.15 K, ±2 kJ/mol)

C=CC=C(C(=O)C#CC)S(C)=O:

bond: radicals formed, enthalpy of homolysis (kJ/mol)
C-C: [CH]=C + [CH]=C(C(=O)C#CC)S(C)=O, 479.9
C-C: C=CC=[C]S(C)=O + CC#C[C]=O, 386.1
C-C: C=CC=C([C]=O)S(C)=O + [C]#CC, 476.6
C-C: [C]#CC(=O)C(=CC=C)S(C)=O + [CH3], 531.2
C-S: C=CC=[C]C(=O)C#CC + C[S]=O, 270.4
C-S: C=CC=C([S]=O)C(=O)C#CC + [CH3], 214.3
C-H: [CH]=CC=C(C(=O)C#CC)S(C)=O + [H], 466.5
C-H: C=[C]C=C(C(=O)C#CC)S(C)=O + [H], 410.3
C-H: C=C[C]=C(C(=O)C#CC)S(C)=O + [H], 419.6
C-H: [CH2]C#CC(=O)C(=CC=C)S(C)=O + [H], 378.3
C-H: [CH2]S(=O)C(=CC=C)C(=O)C#CC + [H], 425.8

C=CC=C(C(=O)C#CC)c1ccc(C#N)cc1:

C-C: [CH]=C + [CH]=C(C(=O)C#CC)c1ccc(C#N)cc1, 493.4
C-C: C=CC=[C]c1ccc(C#N)cc1 + CC#C[C]=O, 365.1
C-C: C=CC=C([C]=O)c1ccc(C#N)cc1 + [C]#CC, 486.5
C-C: [C]#CC(=O)C(=CC=C)c1ccc(C#N)cc1 + [CH3], 528.9
C-C: C=CC=[C]C(=O)C#CC + N#Cc1cc[c]cc1, 491.1
C-C: C=CC=C(C(=O)C#CC)c1cc[c]cc1 + [C]#N, 560.7
C-H: [CH]=CC=C(C(=O)C#CC)c1ccc(C#N)cc1 + [H], 471.4
C-H: C=[C]C=C(C(=O)C#CC)c1ccc(C#N)cc1 + [H], 401.3
C-H: C=C[C]=C(C(=O)C#CC)c1ccc(C#N)cc1 + [H], 428.3
C-H: [CH2]C#CC(=O)C(=CC=C)c1ccc(C#N)cc1 + [H], 378.1
C-H: C=CC=C(C(=O)C#CC)c1[c]cc(C#N)cc1 + [H], 476.7
C-H: C=CC=C(C(=O)C#CC)c1c[c]c(C#N)cc1 + [H], 479.0

C=CC=C(C(=O)C(C)(C)C)C(F)F:

C-C: [CH]=C + [CH]=C(C(=O)C(C)(C)C)C(F)F, 474.1
C-C: C=CC=[C]C(F)F + CC(C)(C)[C]=O, 381.2
C-C: C=CC=C([C]=O)C(F)F + C[C](C)C, 320.4
C-C: C=CC=C(C(=O)[C](C)C)C(F)F + [CH3], 317.9
C-C: C=CC=[C]C(=O)C(C)(C)C + F[CH]F, 407.8
C-F: C=CC=C([CH]F)C(=O)C(C)(C)C + [F], 420.6
C-H: [CH]=CC=C(C(=O)C(C)(C)C)C(F)F + [H], 471.7
C-H: C=[C]C=C(C(=O)C(C)(C)C)C(F)F + [H], 417.9
C-H: C=C[C]=C(C(=O)C(C)(C)C)C(F)F + [H], 411.0
C-H: [CH2]C(C)(C)C(=O)C(=CC=C)C(F)F + [H], 426.5
C-H: C=CC=C([C](F)F)C(=O)C(C)(C)C + [H], 361.5

C=CC=C(C(=O)C(C)(C)C)c1ccccc1:

C-C: [CH]=C + [CH]=C(C(=O)C(C)(C)C)c1ccccc1, 484.0
C-C: C=CC=[C]c1ccccc1 + CC(C)(C)[C]=O, 354.4
C-C: C=CC=C([C]=O)c1ccccc1 + C[C](C)C, 320.7
C-C: C=CC=C(C(=O)[C](C)C)c1ccccc1 + [CH3], 316.2
C-C: C=CC=[C]C(=O)C(C)(C)C + [c]1ccccc1, 463.0
C-H: [CH]=CC=C(C(=O)C(C)(C)C)c1ccccc1 + [H], 467.8
C-H: C=[C]C=C(C(=O)C(C)(C)C)c1ccccc1 + [H], 407.0
C-H: C=C[C]=C(C(=O)C(C)(C)C)c1ccccc1 + [H], 422.7
C-H: [CH2]C(C)(C)C(=O)C(=CC=C)c1ccccc1 + [H], 422.2
C-H: C=CC=C(C(=O)C(C)(C)C)c1[c]cccc1 + [H], 472.8
C-H: C=CC=C(C(=O)C(C)(C)C)c1c[c]ccc1 + [H], 470.7
C-H: C=CC=C(C(=O)C(C)(C)C)c1cc[c]cc1 + [H], 472.4